Proton affinities of COc1nc(N)c(C)[nH]1 (computed, isolated molecules, 298.15 K, machine-learned potential, ±2 kJ/mol):

ion formed: atom; proton affinity (kJ/mol)
- COc1[nH]c(C)c(N)[nH+]1: N; 965
- COc1nc([NH3+])c(C)[nH]1: N; 916
- C[OH+]c1nc(N)c(C)[nH]1: O; 758